Bond lengths and angles, computed (gas phase, atoms numbered as in the SMILES, hydrogens last)

**Cc1ccc(/C=C\[C@H]2C[C@H]2C)cc1**

bond,length (Å)
C1-C2,1.502
C2:C3,1.395
C3:C4,1.387
C4:C5,1.399
C5-C6,1.470
C6=C7,1.342
C7-C8,1.476
C8-C9,1.509
C9-C10,1.498
C10-C11,1.505
C5:C12,1.398
C12:C13,1.390
C13:C2,1.393
C10-C8,1.518

angle,value (degrees)
C1-C2-C3,120.9
C1-C2-C13,121.1
C3-C2-C13,117.9
C2-C3-C4,121.0
C3-C4-C5,121.2
C4-C5-C6,119.4
C4-C5-C12,117.8
C6-C5-C12,122.8
C5-C6-C7,127.1
C6-C7-C8,126.4
C7-C8-C9,119.5
C7-C8-C10,120.8
C9-C8-C10,59.3
C8-C9-C10,60.6

**NC(=O)c1ccnc(C(=O)CCc2cscn2)n1**

bond,length (Å)
N1-C2,1.344
C2=O3,1.219
C2-C4,1.508
C4:C5,1.386
C5:C6,1.389
C6:N7,1.334
N7:C8,1.331
C8-C9,1.518
C9=O10,1.207
C9-C11,1.509
C11-C12,1.540
C12-C13,1.493
C13:C14,1.364
C14:S15,1.710
S15:C16,1.713
C16:N17,1.303
C8:N18,1.333
N18:C4,1.332
N17:C13,1.380

angle,value (degrees)
N1-C2-O3,125.0
N1-C2-C4,114.8
O3-C2-C4,120.2
C2-C4-C5,120.2
C2-C4-N18,118.1
C5-C4-N18,121.8
C4-C5-C6,116.4
C5-C6-N7,122.8
C6-N7-C8,115.8
N7-C8-C9,117.9
N7-C8-N18,126.5
C9-C8-N18,115.7
C8-C9-O10,120.9
C8-C9-C11,116.0

**FC(F)(F)O/C=C\Cc1cccs1**

bond,length (Å)
F1-C2,1.334
C2-F3,1.335
C2-F4,1.317
C2-O5,1.345
O5-C6,1.390
C6=C7,1.326
C7-C8,1.499
C8-C9,1.501
C9:C10,1.367
C10:C11,1.423
C11:C12,1.364
C12:S13,1.713
S13:C9,1.721

angle,value (degrees)
F1-C2-F3,106.8
F1-C2-F4,108.7
F1-C2-O5,112.3
F3-C2-F4,108.7
F3-C2-O5,112.2
F4-C2-O5,108.0
C2-O5-C6,115.6
O5-C6-C7,120.1
C6-C7-C8,125.0
C7-C8-C9,112.3
C8-C9-C10,128.1
C8-C9-S13,121.1
C10-C9-S13,110.8
C9-C10-C11,113.1

**CC[C@](C)(C[N+](=O)[O-])[C@]1(N)C[C@@](C)(N)Cc2nonc21**

bond,length (Å)
C1-C2,1.524
C2-C3,1.543
C3-C4,1.536
C3-C5,1.540
C5-N6,1.491
N6=O7,1.225
N6-O8,1.221
C3-C9,1.576
C9-N10,1.470
C9-C11,1.552
C11-C12,1.538
C12-C13,1.527
C12-N14,1.469
C12-C15,1.532
C15-C16,1.484
C16:N17,1.300
N17:O18,1.373
O18:N19,1.371
N19:C20,1.303
C20-C9,1.512
C20:C16,1.421

angle,value (degrees)
C1-C2-C3,119.7
C2-C3-C4,106.0
C2-C3-C5,112.1
C2-C3-C9,113.9
C4-C3-C5,108.8
C4-C3-C9,109.9
C5-C3-C9,106.1
C3-C5-N6,111.6
C5-N6-O7,117.2
C5-N6-O8,117.9
O7-N6-O8,124.9
C3-C9-N10,108.6
C3-C9-C11,112.1
C3-C9-C20,111.1

**CC[C@](C)(C[N+](=O)[O-])[C@@]1(N)C[C@](C)(N)Cc2nonc21**

bond,length (Å)
C1-C2,1.525
C2-C3,1.544
C3-C4,1.536
C3-C5,1.545
C5-N6,1.493
N6=O7,1.222
N6-O8,1.225
C3-C9,1.574
C9-N10,1.473
C9-C11,1.549
C11-C12,1.539
C12-C13,1.527
C12-N14,1.470
C12-C15,1.532
C15-C16,1.483
C16:N17,1.299
N17:O18,1.375
O18:N19,1.373
N19:C20,1.302
C20-C9,1.514
C20:C16,1.421

angle,value (degrees)
C1-C2-C3,117.4
C2-C3-C4,109.0
C2-C3-C5,108.5
C2-C3-C9,113.4
C4-C3-C5,102.7
C4-C3-C9,110.5
C5-C3-C9,112.2
C3-C5-N6,114.9
C5-N6-O7,117.8
C5-N6-O8,117.6
O7-N6-O8,124.5
C3-C9-N10,109.0
C3-C9-C11,111.4
C3-C9-C20,112.4

**c1ccc2c(Nc3csnn3)ncnc2c1**

bond,length (Å)
C1:C2,1.409
C2:C3,1.374
C3:C4,1.411
C4:C5,1.436
C5-N6,1.362
N6-C7,1.385
C7:C8,1.372
C8:S9,1.688
S9:N10,1.669
N10:N11,1.288
C5:N12,1.315
N12:C13,1.358
C13:N14,1.304
N14:C15,1.370
C15:C16,1.411
C16:C1,1.372
C15:C4,1.409
N11:C7,1.367

angle,value (degrees)
C2-C1-C16,120.5
C1-C2-C3,120.2
C2-C3-C4,120.2
C3-C4-C5,125.0
C3-C4-C15,119.6
C5-C4-C15,115.4
C4-C5-N6,119.3
C4-C5-N12,122.0
N6-C5-N12,118.7
C5-N6-C7,127.6
N6-C7-C8,131.0
N6-C7-N11,114.6
C8-C7-N11,114.4
C7-C8-S9,106.7